Vibrations, computed (isolated molecules, harmonic):

**C#Cc1nnc(CC(F)F)s1, C6H4F2N2S**

Vibrational wavenumbers, cm⁻¹: 19, 63, 66, 137, 144, 267, 296, 331, 424, 469, 491, 521, 572, 602, 632, 654, 679, 688, 728, 809, 893, 1036, 1115, 1122, 1150, 1174, 1202, 1284, 1329, 1403, 1432, 1447, 1469, 1497, 2180, 3080, 3112, 3145, 3460
Zero-point energy: 246.0 kJ/mol
Entropy at 298.15 K (vibrations below 60 cm^-1 counted as 60): 424.2 J/(mol K)
Rotational constants (GHz): 2.896, 0.478, 0.437

**C#Cc1nnc(CSC2CCCCC2)[nH]1, C11H15N3S**

Vibrational wavenumbers, cm⁻¹: 25, 30, 38, 89, 111, 139, 168, 194, 228, 264, 320, 325, 350, 380, 433, 440, 458, 506, 523, 567, 583, 632, 679, 689, 716, 746, 758, 781, 800, 842, 868, 894, 907, 916, 943, 1028, 1032, 1042, 1052, 1070, 1090, 1097, 1123, 1151, 1163, 1198, 1211, 1240, 1266, 1292, 1301, 1305, 1339, 1370, 1377, 1383, 1389, 1396, 1412, 1455, 1470, 1486, 1491, 1493, 1498, 1505, 1510, 1582, 2187, 3015, 3019, 3022, 3026, 3027, 3032, 3068, 3077, 3079, 3081, 3084, 3090, 3134, 3461, 3648
Zero-point energy: 653.2 kJ/mol
Entropy at 298.15 K (vibrations below 60 cm^-1 counted as 60): 501.8 J/(mol K)
Rotational constants (GHz): 0.822, 0.312, 0.286

**C#Cc1nnc(Cl)n1[C@H](C)c1nccn1CN, C10H11ClN6**

Vibrational wavenumbers, cm⁻¹: 30, 57, 68, 80, 109, 120, 137, 154, 185, 197, 233, 252, 261, 282, 339, 367, 407, 436, 453, 475, 524, 545, 619, 647, 651, 679, 683, 687, 693, 724, 746, 759, 792, 829, 872, 900, 934, 995, 1028, 1078, 1082, 1090, 1116, 1145, 1154, 1187, 1232, 1240, 1285, 1319, 1349, 1384, 1401, 1415, 1421, 1425, 1431, 1473, 1476, 1490, 1494, 1501, 1510, 1530, 1561, 1678, 2190, 3060, 3070, 3081, 3134, 3147, 3159, 3255, 3274, 3460, 3525, 3615
Zero-point energy: 558.6 kJ/mol
Entropy at 298.15 K (vibrations below 60 cm^-1 counted as 60): 530.7 J/(mol K)
Rotational constants (GHz): 0.640, 0.382, 0.356

**C#Cc1nnc(NCC)s1, C6H7N3S**

Vibrational wavenumbers, cm⁻¹: 57, 78, 118, 126, 194, 257, 270, 323, 418, 442, 466, 483, 508, 585, 629, 634, 666, 683, 737, 775, 836, 914, 1079, 1111, 1124, 1168, 1188, 1251, 1339, 1390, 1418, 1478, 1486, 1499, 1511, 1518, 1561, 2173, 3042, 3075, 3113, 3130, 3142, 3462, 3635
Zero-point energy: 329.5 kJ/mol
Entropy at 298.15 K (vibrations below 60 cm^-1 counted as 60): 415.3 J/(mol K)
Rotational constants (GHz): 3.619, 0.616, 0.558

**C#Cc1nnc(OC(F)(F)F)n1C(F)F, C6H2F5N3O**

Vibrational wavenumbers, cm⁻¹: 22, 44, 60, 94, 98, 115, 132, 176, 276, 326, 352, 392, 420, 467, 503, 546, 564, 611, 625, 635, 641, 686, 706, 718, 728, 808, 877, 932, 1067, 1085, 1149, 1156, 1226, 1278, 1304, 1309, 1375, 1393, 1441, 1513, 1529, 1605, 2188, 3145, 3457
Zero-point energy: 237.9 kJ/mol
Entropy at 298.15 K (vibrations below 60 cm^-1 counted as 60): 482.1 J/(mol K)
Rotational constants (GHz): 1.082, 0.411, 0.333